Computed bond strengths (gas phase, 298.15 K, ±2 kJ/mol)

**CC(CS)CC(C)(C)C**

bond	radicals formed	bond dissociation enthalpy (kJ/mol)
C-C	[CH3] + CC(C)(C)C[CH]CS	356
C-C	C[CH]CC(C)(C)C + [CH2]S	335
C-S	[CH2]C(C)CC(C)(C)C + [SH]	314
C-C	C[CH]CS + [CH2]C(C)(C)C	355
C-C	[CH2]C(C)CS + C[C](C)C	354
C-C	C[C](C)CC(C)CS + [CH3]	356
C-H	[CH2]C(CS)CC(C)(C)C + [H]	423
C-H	C[C](CS)CC(C)(C)C + [H]	390
C-H	CC([CH]S)CC(C)(C)C + [H]	391
S-H	CC(C[S])CC(C)(C)C + [H]	364
C-H	CC([CH]C(C)(C)C)CS + [H]	408
C-H	[CH2]C(C)(C)CC(C)CS + [H]	428

**CSc1cc(O)on1**

bond	radicals formed	bond dissociation enthalpy (kJ/mol)
C-S	[CH3] + Oc1cc([S])no1	305
C-S	C[S] + Oc1c[c]no1	382
C-O	CSc1c[c]on1 + [OH]	496
C-H	[CH2]Sc1cc(O)on1 + [H]	402
C-H	CSc1[c]c(O)on1 + [H]	515
O-H	CSc1cc([O])on1 + [H]	329

**C=Cc1nc(SC)cs1**

bond	radicals formed	bond dissociation enthalpy (kJ/mol)
C-C	[CH]=C + CSc1cs[c]n1	489
C-S	C=Cc1n[c]cs1 + C[S]	370
C-S	C=Cc1nc([S])cs1 + [CH3]	280
C-H	[CH]=Cc1nc(SC)cs1 + [H]	468
C-H	C=[C]c1nc(SC)cs1 + [H]	431
C-H	[CH2]Sc1csc(C=C)n1 + [H]	396
C-H	C=Cc1nc(SC)[c]s1 + [H]	498

**CC(C)CCCBr**

bond	radicals formed	bond dissociation enthalpy (kJ/mol)
C-C	[CH3] + C[CH]CCCBr	367
C-C	C[CH]C + [CH2]CCBr	366
C-C	[CH2]C(C)C + [CH2]CBr	364
C-C	[CH2]CC(C)C + [CH2]Br	375
C-Br	[CH2]CCC(C)C + [Br]	299
C-H	[CH2]C(C)CCCBr + [H]	426
C-H	C[C](C)CCCBr + [H]	404
C-H	CC(C)[CH]CCBr + [H]	414
C-H	CC(C)C[CH]CBr + [H]	399
C-H	CC(C)CC[CH]Br + [H]	412

**C=CCC(=O)CN(C)C**

bond	radicals formed	bond dissociation enthalpy (kJ/mol)
C-C	[CH]=C + [CH2]C(=O)CN(C)C	392
C-C	[CH2]C=C + CN(C)C[C]=O	282
C-C	C=CC[C]=O + [CH2]N(C)C	313
C-N	[CH2]C(=O)CC=C + C[N]C	306
C-N	C=CCC(=O)C[N]C + [CH3]	329
C-H	[CH]=CCC(=O)CN(C)C + [H]	465
C-H	C=[C]CC(=O)CN(C)C + [H]	453
C-H	C=C[CH]C(=O)CN(C)C + [H]	335
C-H	C=CCC(=O)[CH]N(C)C + [H]	325
C-H	[CH2]N(C)CC(=O)CC=C + [H]	390

**COCCC=CC(C)C**

bond	radicals formed	bond dissociation enthalpy (kJ/mol)
C-O	[CH3] + CC(C)C=CCC[O]	350
C-O	C[O] + [CH2]CC=CC(C)C	360
C-C	[CH2]OC + [CH2]C=CC(C)C	302
C-C	[CH2]COC + [CH]=CC(C)C	425
C-C	[CH]=CCCOC + C[CH]C	417
C-C	C[CH]C=CCCOC + [CH3]	316
C-H	[CH2]OCCC=CC(C)C + [H]	402
C-H	CO[CH]CC=CC(C)C + [H]	398
C-H	COC[CH]C=CC(C)C + [H]	364
C-H	COCC[C]=CC(C)C + [H]	454
C-H	COCCC=[C]C(C)C + [H]	454
C-H	COCCC=C[C](C)C + [H]	353
C-H	[CH2]C(C)C=CCCOC + [H]	427

**CCNC(=O)CN**

bond	radicals formed	bond dissociation enthalpy (kJ/mol)
C-C	[CH3] + [CH2]NC(=O)CN	348
C-N	[CH2]C + [NH]C(=O)CN	407
C-N	CC[NH] + NC[C]=O	408
C-C	CCN[C]=O + [CH2]N	345
C-N	[CH2]C(=O)NCC + [NH2]	353
C-H	[CH2]CNC(=O)CN + [H]	428
C-H	C[CH]NC(=O)CN + [H]	387
N-H	CC[N]C(=O)CN + [H]	454
C-H	CCNC(=O)[CH]N + [H]	366
N-H	CCNC(=O)C[NH] + [H]	417

**CCc1ccc(SC)s1**

bond	radicals formed	bond dissociation enthalpy (kJ/mol)
C-C	[CH3] + [CH2]c1ccc(SC)s1	312
C-C	[CH2]C + CSc1cc[c]s1	445
C-S	CCc1cc[c]s1 + C[S]	381
C-S	CCc1ccc([S])s1 + [CH3]	254
C-H	[CH2]Cc1ccc(SC)s1 + [H]	426
C-H	C[CH]c1ccc(SC)s1 + [H]	350
C-H	CCc1[c]cc(SC)s1 + [H]	481
C-H	CCc1c[c]c(SC)s1 + [H]	485
C-H	[CH2]Sc1ccc(CC)s1 + [H]	396